Calculated positions (Å), relaxed molecules. Atoms in the order of the SMILES, hydrogens last

**CC(C)(C)C[C@@](N)(O)c1ccc(C#N)cc1**

atom x y z
C1 0.350 -1.650 0.895
C2 1.563 -0.719 0.843
C3 2.410 -1.060 -0.383
C4 2.404 -0.979 2.097
C5 1.167 0.768 0.905
C6 0.439 1.479 -0.250
N7 0.145 2.817 0.222
O8 1.232 1.480 -1.436
C9 -0.881 0.828 -0.622
C10 -1.934 0.866 0.294
C11 -3.140 0.246 0.008
C12 -3.307 -0.411 -1.213
C13 -4.553 -1.055 -1.514
N14 -5.561 -1.572 -1.755
C15 -2.267 -0.434 -2.142
C16 -1.060 0.184 -1.844
H17 0.689 -2.679 1.018
H18 -0.248 -1.603 -0.013
H19 -0.295 -1.405 1.740
H20 1.848 -0.954 -1.308
H21 2.760 -2.091 -0.307
H22 3.292 -0.419 -0.444
H23 3.301 -0.358 2.106
H24 1.832 -0.765 3.001
H25 2.717 -2.023 2.132
H26 0.558 0.919 1.799
H27 2.088 1.347 1.070
H28 -0.255 3.361 -0.533
H29 0.996 3.280 0.518
H30 2.128 1.713 -1.188
H31 -1.803 1.390 1.229
H32 -3.953 0.270 0.718
H33 -2.408 -0.935 -3.088
H34 -0.251 0.165 -2.557

Triple bond: C13#N14
Aromatic bonds: C9:C10, C9:C16, C10:C11, C11:C12, C12:C15, C15:C16

Angles: C1–C2–C3 109°, C1–C2–C4 108°, C1–C2–C5 112°, C3–C2–C4 108°, C3–C2–C5 113°, C4–C2–C5 106°, C2–C5–C6 123°, C5–C6–N7 106°, C5–C6–O8 111°, C5–C6–C9 113°, N7–C6–O8 113°, N7–C6–C9 107°, O8–C6–C9 106°, C6–C9–C10 119°, C6–C9–C16 122°, C10–C9–C16 119°, C9–C10–C11 121°, C10–C11–C12 120°, C11–C12–C13 120°, C11–C12–C15 120°, C13–C12–C15 120°, C12–C13–N14 180°, C12–C15–C16 120°, C9–C16–C15 120°

**C=C(/C=C\NC(C)=O)c1ccc(OC)cc1**

atom x y z
C1 0.515 -3.122 -2.072
C2 0.540 -1.819 -1.742
C3 0.873 -0.813 -2.756
C4 0.532 0.489 -2.786
N5 -0.226 1.167 -1.843
C6 -0.492 2.511 -1.945
C7 -1.340 3.073 -0.834
O8 -0.085 3.190 -2.866
C9 0.269 -1.407 -0.342
C10 1.131 -0.539 0.326
C11 0.902 -0.157 1.646
C12 -0.217 -0.647 2.318
O13 -0.542 -0.330 3.597
C14 0.326 0.551 4.283
C15 -1.090 -1.516 1.663
C16 -0.846 -1.889 0.352
H17 0.308 -3.881 -1.332
H18 0.713 -3.442 -3.085
H19 1.418 -1.172 -3.618
H20 0.832 1.120 -3.609
H21 -0.564 0.671 -1.037
H22 -2.312 3.342 -1.243
H23 -0.870 3.980 -0.465
H24 -1.482 2.374 -0.012
H25 1.994 -0.149 -0.196
H26 1.596 0.513 2.130
H27 -0.104 0.687 5.269
H28 1.327 0.126 4.376
H29 0.387 1.516 3.776
H30 -1.956 -1.879 2.198
H31 -1.536 -2.553 -0.152

Double bonds: C1=C2, C3=C4, C6=O8
Aromatic bonds: C9:C10, C9:C16, C10:C11, C11:C12, C12:C15, C15:C16

Angles: C1–C2–C3 120°, C1–C2–C9 120°, C3–C2–C9 120°, C2–C3–C4 128°, C3–C4–N5 127°, C4–N5–C6 122°, N5–C6–C7 115°, N5–C6–O8 123°, C7–C6–O8 123°, C2–C9–C10 121°, C2–C9–C16 121°, C10–C9–C16 118°, C9–C10–C11 122°, C10–C11–C12 119°, C11–C12–O13 124°, C11–C12–C15 120°, O13–C12–C15 116°, C12–O13–C14 117°, C12–C15–C16 120°, C9–C16–C15 121°

**CO[P@@](=O)(O)OCOC(F)(F)F**

atom x y z
C1 2.524 2.226 -0.081
O2 1.251 1.778 -0.576
P3 0.592 0.540 0.110
O4 1.341 -0.708 0.147
O5 0.197 1.127 1.521
O6 -0.763 0.461 -0.706
C7 -1.172 -0.744 -1.304
O8 -2.319 -1.256 -0.650
C9 -2.111 -2.025 0.433
F10 -1.320 -3.064 0.183
F11 -3.280 -2.470 0.846
F12 -1.549 -1.345 1.445
H13 2.906 2.924 -0.816
H14 2.389 2.725 0.876
H15 3.203 1.383 0.024
H16 -0.019 0.430 2.147
H17 -0.363 -1.470 -1.293
H18 -1.510 -0.514 -2.306

Double bond: P3=O4

Angles: C1–O2–P3 118°, O2–P3–O4 118°, O2–P3–O5 102°, O2–P3–O6 100°, O4–P3–O5 115°, O4–P3–O6 114°, O5–P3–O6 105°, P3–O6–C7 121°, O6–C7–O8 110°, C7–O8–C9 117°, O8–C9–F10 113°, O8–C9–F11 108°, O8–C9–F12 112°, F10–C9–F11 109°, F10–C9–F12 107°, F11–C9–F12 108°

**O=C(O)C[C@@H](Br)C1CCC1**

atom x y z
O1 -1.868 2.714 -0.775
C2 -1.734 2.362 0.367
O3 -2.277 3.021 1.407
C4 -0.994 1.128 0.809
C5 0.165 0.792 -0.103
Br6 1.564 2.149 0.113
C7 0.748 -0.567 0.174
C8 -0.134 -1.792 -0.184
C9 1.149 -2.507 -0.660
C10 1.826 -1.123 -0.778
H11 -2.752 3.774 1.032
H12 -1.713 0.304 0.775
H13 -0.667 1.237 1.841
H14 -0.136 0.886 -1.144
H15 1.084 -0.627 1.210
H16 -0.791 -1.560 -1.024
H17 -0.716 -2.250 0.611
H18 1.084 -3.118 -1.557
H19 1.591 -3.096 0.141
H20 2.865 -1.026 -0.475
H21 1.705 -0.704 -1.778

Double bond: O1=C2

Angles: O1–C2–O3 123°, O1–C2–C4 125°, O3–C2–C4 112°, C2–C4–C5 112°, C4–C5–Br6 109°, C4–C5–C7 113°, Br6–C5–C7 109°, C5–C7–C8 117°, C5–C7–C10 119°, C8–C7–C10 88°, C7–C8–C9 88°, C8–C9–C10 88°, C7–C10–C9 88°

**O=C(/C=C/Cc1ccccc1)CC(F)(F)F**

atom x y z
O1 1.524 -2.680 2.077
C2 0.580 -2.016 1.703
C3 0.667 -1.020 0.612
C4 1.843 -0.742 0.042
C5 2.063 0.245 -1.065
C6 0.814 0.930 -1.543
C7 0.352 2.083 -0.910
C8 -0.832 2.689 -1.317
C9 -1.568 2.147 -2.365
C10 -1.115 0.997 -3.003
C11 0.070 0.395 -2.592
C12 -0.782 -2.211 2.358
C13 -1.179 -1.053 3.238
F14 -0.251 -0.793 4.163
F15 -2.322 -1.316 3.880
F16 -1.369 0.074 2.539
H17 -0.241 -0.520 0.301
H18 2.717 -1.270 0.410
H19 2.790 0.985 -0.719
H20 2.547 -0.278 -1.895
H21 0.919 2.505 -0.090
H22 -1.177 3.582 -0.816
H23 -2.488 2.617 -2.682
H24 -1.680 0.572 -3.819
H25 0.419 -0.502 -3.088
H26 -1.558 -2.321 1.602
H27 -0.740 -3.101 2.979

Double bonds: O1=C2, C3=C4
Aromatic bonds: C6:C7, C6:C11, C7:C8, C8:C9, C9:C10, C10:C11

Angles: O1–C2–C3 123°, O1–C2–C12 120°, C3–C2–C12 117°, C2–C3–C4 120°, C3–C4–C5 126°, C4–C5–C6 114°, C5–C6–C7 121°, C5–C6–C11 121°, C7–C6–C11 119°, C6–C7–C8 121°, C7–C8–C9 120°, C8–C9–C10 120°, C9–C10–C11 120°, C6–C11–C10 121°, C2–C12–C13 113°, C12–C13–F14 112°, C12–C13–F15 111°, C12–C13–F16 112°, F14–C13–F15 107°, F14–C13–F16 107°, F15–C13–F16 107°

**COCC(=O)SCc1ccccc1**

atom x y z
C1 0.180 -0.900 -3.385
O2 -1.181 -0.505 -3.377
C3 -1.351 0.802 -2.909
C4 -1.386 0.909 -1.390
O5 -1.256 1.965 -0.822
S6 -1.699 -0.635 -0.583
C7 -1.633 -0.056 1.139
C8 -0.244 -0.084 1.704
C9 0.542 1.068 1.713
C10 1.839 1.029 2.217
C11 2.362 -0.159 2.714
C12 1.581 -1.311 2.711
C13 0.287 -1.271 2.209
H14 0.755 -0.271 -4.070
H15 0.619 -0.841 -2.387
H16 0.208 -1.929 -3.728
H17 -2.313 1.162 -3.271
H18 -0.570 1.478 -3.268
H19 -2.051 0.948 1.153
H20 -2.293 -0.726 1.686
H21 0.137 1.988 1.314
H22 2.438 1.928 2.220
H23 3.369 -0.188 3.105
H24 1.980 -2.237 3.100
H25 -0.319 -2.169 2.206

Double bond: C4=O5
Aromatic bonds: C8:C9, C8:C13, C9:C10, C10:C11, C11:C12, C12:C13

Angles: C1–O2–C3 112°, O2–C3–C4 114°, C3–C4–O5 122°, C3–C4–S6 113°, O5–C4–S6 125°, C4–S6–C7 98°, S6–C7–C8 113°, C7–C8–C9 121°, C7–C8–C13 120°, C9–C8–C13 119°, C8–C9–C10 120°, C9–C10–C11 120°, C10–C11–C12 120°, C11–C12–C13 120°, C8–C13–C12 121°

**C=C/C=C(/OC)C(=O)SC**

atom x y z
C1 1.479 1.804 2.656
C2 1.245 1.035 1.583
C3 -0.103 0.795 1.109
C4 -0.474 0.041 0.052
O5 -1.756 -0.144 -0.354
C6 -2.773 0.527 0.363
C7 0.462 -0.699 -0.843
O8 1.661 -0.749 -0.684
S9 -0.342 -1.516 -2.195
C10 1.138 -2.212 -2.940
H11 2.484 1.983 3.008
H12 0.670 2.269 3.204
H13 2.062 0.575 1.051
H14 -0.885 1.286 1.674
H15 -3.706 0.255 -0.119
H16 -2.791 0.207 1.406
H17 -2.632 1.608 0.316
H18 1.638 -2.871 -2.237
H19 0.806 -2.775 -3.809
H20 1.817 -1.422 -3.242

Double bonds: C1=C2, C3=C4, C7=O8

Angles: C1–C2–C3 121°, C2–C3–C4 127°, C3–C4–O5 125°, C3–C4–C7 125°, O5–C4–C7 110°, C4–O5–C6 118°, C4–C7–O8 124°, C4–C7–S9 114°, O8–C7–S9 122°, C7–S9–C10 97°